Conformers of ClCCOCOCBr, computed (isolated molecules, atoms numbered as in the SMILES, hydrogens last, machine-learned potential, ±0.1 kcal/mol):

conformer	shape	energy above the lowest (kcal/mol)
1	Cl1-C2-C3-O4 -69°; C2-C3-O4-C5 165°; C3-O4-C5-O6 -69°; O4-C5-O6-C7 -61°; C5-O6-C7-Br8 -73°	0.00
2	Cl1-C2-C3-O4 173°; C2-C3-O4-C5 83°; C3-O4-C5-O6 -78°; O4-C5-O6-C7 -64°; C5-O6-C7-Br8 -74°	1.02
3	Cl1-C2-C3-O4 -179°; C2-C3-O4-C5 -92°; C3-O4-C5-O6 -73°; O4-C5-O6-C7 -63°; C5-O6-C7-Br8 -74°	1.19
4	Cl1-C2-C3-O4 -180°; C2-C3-O4-C5 180°; C3-O4-C5-O6 170°; O4-C5-O6-C7 -60°; C5-O6-C7-Br8 -68°	2.90
5	Cl1-C2-C3-O4 69°; C2-C3-O4-C5 -172°; C3-O4-C5-O6 -71°; O4-C5-O6-C7 177°; C5-O6-C7-Br8 -75°	2.90

16
ClCCOCOCBr conformer 1, 0.00 kcal/mol
Cl -1.27 1.82 -1.60
C -1.96 0.20 -1.32
C -1.30 -0.48 -0.15
O 0.04 -0.77 -0.49
C 0.83 -1.09 0.61
O 1.07 0.02 1.44
C 1.74 1.05 0.81
Br 3.65 0.63 0.51
H -1.80 -0.37 -2.23
H -3.02 0.32 -1.14
H -1.34 0.17 0.73
H -1.84 -1.40 0.08
H 1.77 -1.47 0.21
H 0.35 -1.82 1.26
H 1.74 1.91 1.48
H 1.34 1.28 -0.17

16
ClCCOCOCBr conformer 2, 1.02 kcal/mol
Cl -0.65 -3.10 1.68
C -0.16 -1.50 1.07
C -1.36 -0.82 0.45
O -1.10 0.53 0.09
C -0.46 0.70 -1.13
O 0.93 0.43 -1.07
C 1.64 1.29 -0.27
Br 1.85 3.08 -1.08
H 0.21 -0.92 1.92
H 0.64 -1.65 0.36
H -1.70 -1.38 -0.43
H -2.18 -0.79 1.17
H -0.84 0.01 -1.88
H -0.62 1.73 -1.42
H 2.64 0.91 -0.15
H 1.14 1.48 0.68

16
ClCCOCOCBr conformer 3, 1.19 kcal/mol
Cl 3.69 0.83 -0.74
C 1.95 1.09 -1.00
C 1.19 -0.14 -0.55
O -0.21 0.07 -0.78
C -0.87 0.60 0.32
O -1.04 -0.34 1.36
C -1.82 -1.42 1.02
Br -3.73 -0.96 0.91
H 1.79 1.28 -2.06
H 1.67 1.97 -0.43
H 1.49 -1.00 -1.15
H 1.38 -0.36 0.50
H -1.84 0.94 -0.04
H -0.32 1.42 0.78
H -1.75 -2.16 1.81
H -1.58 -1.83 0.04

16
ClCCOCOCBr conformer 4, 2.90 kcal/mol
Cl 2.98 1.45 2.15
C 1.79 1.44 0.83
C 1.24 0.04 0.67
O 0.31 0.09 -0.39
C -0.27 -1.16 -0.64
O -1.33 -1.00 -1.53
C -2.33 -0.17 -1.09
Br -3.34 -0.92 0.43
H 1.01 2.14 1.08
H 2.30 1.76 -0.07
H 2.06 -0.66 0.44
H 0.76 -0.29 1.59
H 0.44 -1.83 -1.14
H -0.62 -1.60 0.30
H -1.96 0.78 -0.74
H -3.05 -0.07 -1.89